Geometry (calculated, gas phase, Å, at the energy minimum):

C=Cc1ncoc1NC(=O)CCCCc1nncs1, C12H14N4O2S

Rotational constants (GHz): 0.526, 0.292, 0.266

33
C=Cc1ncoc1NC(=O)CCCCc1nncs1
C 3.07 -0.30 -2.59
C 2.08 0.19 -1.83
C 0.91 0.84 -2.39
N 0.80 1.14 -3.75
C -0.37 1.66 -3.88
O -1.08 1.77 -2.74
C -0.25 1.23 -1.79
N -0.79 1.17 -0.52
C -0.10 1.42 0.65
O 1.08 1.72 0.67
C -0.95 1.31 1.90
C -0.17 0.71 3.07
C 0.37 -0.70 2.85
C -0.70 -1.75 2.50
C -1.01 -1.83 1.04
N -2.15 -1.49 0.52
N -2.18 -1.62 -0.85
C -1.06 -2.07 -1.32
S 0.14 -2.37 -0.13
H 3.02 -0.23 -3.67
H 3.93 -0.76 -2.14
H 2.13 0.14 -0.75
H -0.84 2.02 -4.78
H -1.74 0.86 -0.45
H -1.26 2.32 2.15
H -1.85 0.73 1.69
H -0.83 0.71 3.94
H 0.67 1.37 3.29
H 0.87 -1.01 3.77
H 1.14 -0.68 2.07
H -1.63 -1.54 3.02
H -0.35 -2.73 2.83
H -0.88 -2.23 -2.37

C=Cc1ncsc1C(=O)N[C@@H]1C[C@@H]1OCN(C)CC, C13H19N3O2S

Rotational constants (GHz): 0.505, 0.193, 0.152

38
C=Cc1ncsc1C(=O)N[C@@H]1C[C@@H]1OCN(C)CC
C 0.41 -0.29 -3.28
C 1.02 -0.81 -2.21
C 2.47 -0.94 -2.10
N 3.25 -0.67 -3.20
C 4.50 -0.89 -2.94
S 4.85 -1.46 -1.36
C 3.18 -1.36 -0.99
C 2.76 -1.76 0.37
O 3.40 -2.59 1.01
N 1.66 -1.15 0.86
C 1.18 -1.43 2.17
C -0.11 -2.20 2.33
C -0.07 -0.72 2.56
O -0.59 0.12 1.59
C -2.02 0.27 1.72
N -2.55 1.13 0.73
C -2.40 0.60 -0.62
C -2.06 2.51 0.86
C -2.90 3.49 0.06
H -0.66 -0.23 -3.33
H 0.99 0.08 -4.12
H 0.43 -1.18 -1.38
H 5.29 -0.75 -3.66
H 1.25 -0.36 0.38
H 1.96 -1.57 2.90
H -0.21 -2.87 3.18
H -0.57 -2.53 1.41
H -0.15 -0.35 3.58
H -2.48 -0.72 1.63
H -2.23 0.68 2.71
H -1.37 0.68 -0.99
H -2.69 -0.45 -0.62
H -3.05 1.14 -1.30
H -1.01 2.58 0.56
H -2.11 2.76 1.92
H -2.79 3.34 -1.01
H -3.96 3.38 0.31
H -2.59 4.51 0.28